# Computed enthalpies of isomers of C10H7F3N2O3S (gas phase, 298.15 K, ±0.04 eV)

isomer: relative enthalpy (eV)
- O=S(=O)(Nc1ccoc1)c1ccc(C(F)(F)F)nc1: 0.000
- CS(=O)(=O)c1nncc2cccc(OC(F)(F)F)c12: 0.249